Calculated deprotonation enthalpies (gas phase, 298.15 K, from a machine-learned potential, ±2 kJ/mol)

Nc1ccc(COCOCCF)cc1

| ion formed | atom | deprotonation enthalpy (kJ/mol) |
| --- | --- | --- |
| [NH-]c1ccc(COCOCCF)cc1 | N | 1502.9 |

CC(=O)CCCC(O)Cl

| ion formed | atom | deprotonation enthalpy (kJ/mol) |
| --- | --- | --- |
| CC(=O)[CH-]CCC(O)Cl | C | 1442.6 |
| [CH2-]C(=O)CCCC(O)Cl | C | 1455.1 |

O=C(O)N1CCC(Br)CC1=O

| ion formed | atom | deprotonation enthalpy (kJ/mol) |
| --- | --- | --- |
| O=C([O-])N1CCC(Br)CC1=O | O | 1417.8 |